Conformers of CC(=O)[C@H](CCc1cccs1)c1[nH]cc2cnncc12 (calculated, isolated molecules, atoms numbered as in the SMILES, hydrogens last, machine-learned potential, ±0.1 kcal/mol):

conformer,shape,energy above the lowest (kcal/mol)
1,C1-C2-C4-C5 -133°; C2-C4-C5-C6 62°; C4-C5-C6-C7 55°; C5-C6-C7-C8 -124°; C2-C4-C12-N13 48°,0.00
2,C1-C2-C4-C5 -95°; C2-C4-C5-C6 173°; C4-C5-C6-C7 179°; C5-C6-C7-C8 -100°; C2-C4-C12-N13 41°; hydrogen bond N13-H···O3 2.09 Å,1.06
3,C1-C2-C4-C5 -167°; C2-C4-C5-C6 -179°; C4-C5-C6-C7 -55°; C5-C6-C7-C8 127°; C2-C4-C12-N13 -129°,1.43
4,C1-C2-C4-C5 -84°; C2-C4-C5-C6 -71°; C4-C5-C6-C7 180°; C5-C6-C7-C8 94°; C2-C4-C12-N13 26°; hydrogen bond N13-H···O3 2.02 Å,1.51
5,C1-C2-C4-C5 -171°; C2-C4-C5-C6 174°; C4-C5-C6-C7 -61°; C5-C6-C7-C8 -62°; C2-C4-C12-N13 -127°,1.70